**Conformers, computed (gas phase, atoms numbered as in the SMILES, hydrogens last, machine-learned potential, ±0.1 kcal/mol)**

CS[C@]1(O)C[C@H](/C=N\O)C[C@](N)(P(C)C)[C@@H]1S(C)(=O)=O

conformer	shape	relative energy (kcal/mol)
1	C1-S2-C3-O4 -46°; S2-C3-O4-H24 163°; C5-C6-C7-N8 -65°; C7-N8-O9-H29 178°; C10-C11-N12-H32 -165°; S2 on C3 equatorial; O4 on C3 axial; C7 on C6 equatorial; N12 on C11 axial; P13 on C11 equatorial; S17 on C16 axial; hydrogen bond O4-H···N12 1.73 Å	0.00
2	C1-S2-C3-O4 -55°; S2-C3-O4-H24 164°; C5-C6-C7-N8 -65°; C7-N8-O9-H29 180°; C10-C11-N12-H32 -50°; S2 on C3 equatorial; O4 on C3 axial; C7 on C6 equatorial; N12 on C11 axial; P13 on C11 equatorial; S17 on C16 axial; hydrogen bond O4-H···N12 1.75 Å	0.65
3	C1-S2-C3-O4 54°; S2-C3-O4-H24 68°; C5-C6-C7-N8 158°; C7-N8-O9-H29 -177°; C10-C11-N12-H32 -162°; hydrogen bond O4-H···O19 1.82 Å	1.38
4	C1-S2-C3-O4 42°; S2-C3-O4-H24 155°; C5-C6-C7-N8 -62°; C7-N8-O9-H29 -179°; C10-C11-N12-H32 -165°; S2 on C3 equatorial; O4 on C3 axial; C7 on C6 equatorial; N12 on C11 axial; P13 on C11 equatorial; S17 on C16 axial; hydrogen bond O4-H···N12 1.71 Å	2.03
5	C1-S2-C3-O4 42°; S2-C3-O4-H24 160°; C5-C6-C7-N8 -64°; C7-N8-O9-H29 179°; C10-C11-N12-H32 -164°; S2 on C3 equatorial; O4 on C3 axial; C7 on C6 equatorial; N12 on C11 axial; P13 on C11 equatorial; S17 on C16 axial; hydrogen bond O4-H···N12 1.72 Å	2.99

CS[C@]1(O)C[C@H](/C=N\O)C[C@@](N)(P(C)C)[C@H]1S(C)(=O)=O

conformer	shape	relative energy (kcal/mol)
1	C1-S2-C3-O4 51°; S2-C3-O4-H24 77°; C5-C6-C7-N8 159°; C7-N8-O9-H29 -177°; C10-C11-N12-H32 55°; S2 on C3 equatorial; O4 on C3 axial; C7 on C6 equatorial; N12 on C11 equatorial; P13 on C11 axial; S17 on C16 equatorial; hydrogen bond O4-H···O20 1.87 Å; hydrogen bond N12-H···O19 2.03 Å	0.00
2	C1-S2-C3-O4 59°; S2-C3-O4-H24 166°; C5-C6-C7-N8 85°; C7-N8-O9-H29 178°; C10-C11-N12-H32 -48°; S2 on C3 equatorial; O4 on C3 axial; C7 on C6 equatorial; N12 on C11 equatorial; P13 on C11 axial; S17 on C16 equatorial; hydrogen bond N12-H···O19 1.99 Å	1.45
3	C1-S2-C3-O4 52°; S2-C3-O4-H24 79°; C5-C6-C7-N8 -62°; C7-N8-O9-H29 180°; C10-C11-N12-H32 -48°; S2 on C3 equatorial; O4 on C3 axial; C7 on C6 equatorial; N12 on C11 equatorial; P13 on C11 axial; S17 on C16 equatorial; hydrogen bond O4-H···O19 1.88 Å; hydrogen bond N12-H···O20 2.00 Å	2.44
4	C1-S2-C3-O4 171°; S2-C3-O4-H24 70°; C5-C6-C7-N8 -60°; C7-N8-O9-H29 -179°; C10-C11-N12-H32 52°; S2 on C3 equatorial; O4 on C3 axial; C7 on C6 equatorial; N12 on C11 equatorial; P13 on C11 axial; S17 on C16 equatorial; hydrogen bond O4-H···O20 1.89 Å; hydrogen bond N12-H···O19 2.05 Å	3.68
5	C1-S2-C3-O4 53°; S2-C3-O4-H24 74°; C5-C6-C7-N8 -61°; C7-N8-O9-H29 -180°; C10-C11-N12-H32 -174°; S2 on C3 equatorial; O4 on C3 axial; C7 on C6 equatorial; N12 on C11 equatorial; P13 on C11 axial; S17 on C16 equatorial; hydrogen bond O4-H···O20 1.85 Å; hydrogen bond N12-H···O19 2.05 Å	6.62

CS[C@]1(O)C[C@H]2C[C@@H](C(F)(F)F)CS[C@@H]2O1

conformer	shape	relative energy (kcal/mol)
1	C1-S2-C3-O4 55°; S2-C3-O4-H20 53°; C7-C8-C9-F10 -178°; C5 on C6 equatorial; C9 on C8 equatorial; O16 on C15 equatorial	0.00
2	C1-S2-C3-O4 -173°; S2-C3-O4-H20 58°; C7-C8-C9-F10 63°; C5 on C6 equatorial; C9 on C8 equatorial; O16 on C15 equatorial	0.45
3	C1-S2-C3-O4 -76°; S2-C3-O4-H20 56°; C7-C8-C9-F10 63°; C5 on C6 equatorial; C9 on C8 equatorial; O16 on C15 equatorial	1.79

CS[C@]1(O)C[C@@H]2C[C@H](C(F)(F)F)CS[C@H]2O1

conformer	shape	relative energy (kcal/mol)
1	C1-S2-C3-O4 -167°; S2-C3-O4-H20 62°; C7-C8-C9-F10 177°; C5 on C6 equatorial; C9 on C8 equatorial; O16 on C15 equatorial	0.00
2	C1-S2-C3-O4 60°; S2-C3-O4-H20 59°; C7-C8-C9-F10 57°; C5 on C6 equatorial; C9 on C8 equatorial; O16 on C15 equatorial	0.00
3	C1-S2-C3-O4 -55°; S2-C3-O4-H20 99°; C7-C8-C9-F10 57°; C5 on C6 equatorial; C9 on C8 equatorial; O16 on C15 equatorial	1.13